Computed conformers (isolated molecules, atoms numbered as in the SMILES, hydrogens last, ±0.4 kJ/mol)

**CC(=O)[C@]1(S(N)(=O)=O)[C@@H](CN)CCCO[C@H]1NN**

conformer: shape, relative energy (kJ/mol)
- 1: C1-C2-C4-S5 -16°; C2-C4-S5-N6 -168°; C4-S5-N6-H22 66°; C4-C9-C10-N11 85°; C9-C10-N11-H27 -113°; hydrogen bond N6-H···N11 2.05 Å; hydrogen bond N11-H···O7 2.24 Å; hydrogen bond N17-H···O8 2.03 Å, 0.0
- 2: C1-C2-C4-S5 -11°; C2-C4-S5-N6 -171°; C4-S5-N6-H22 156°; C4-C9-C10-N11 -161°; C9-C10-N11-H27 -92°; hydrogen bond N17-H···O8 2.03 Å, 24.0
- 3: C1-C2-C4-S5 -29°; C2-C4-S5-N6 -40°; C4-S5-N6-H22 -116°; C4-C9-C10-N11 -156°; C9-C10-N11-H27 -170°; hydrogen bond N17-H···O7 2.11 Å, 27.0
- 4: C1-C2-C4-S5 -6°; C2-C4-S5-N6 177°; C4-S5-N6-H22 154°; C4-C9-C10-N11 -146°; C9-C10-N11-H27 74°; hydrogen bond N17-H···O8 2.10 Å, 30.3

**COc1nc(CCO)cs1**

- 1: C1-O2-C3-N4 0°; N4-C5-C6-C7 -48°; C5-C6-C7-O8 70°; C6-C7-O8-H18 -49°; hydrogen bond O8-H···N4 2.03 Å, 0.0
- 2: C1-O2-C3-N4 0°; N4-C5-C6-C7 -69°; C5-C6-C7-O8 -64°; C6-C7-O8-H18 56°, 5.7

19
COc1nc(CCO)cs1 conformer 1, 0.0 kJ/mol
C -3.0347 0.4884 -0.4595
O -2.3107 1.6447 -0.0243
C -0.9959 1.4720 0.0674
N -0.3544 0.3782 -0.1945
C 1.0083 0.5591 0.0172
C 1.9279 -0.5968 -0.2168
C 1.4332 -1.8742 0.4557
O 0.2722 -2.3911 -0.1621
C 1.3589 1.7999 0.4400
S -0.0337 2.8122 0.5821
H -2.8988 -0.3281 0.2460
H -2.6909 0.1779 -1.4432
H -4.0727 0.7970 -0.4933
H 2.0138 -0.7887 -1.2886
H 2.9198 -0.3419 0.1582
H 1.2581 -1.6818 1.5200
H 2.1955 -2.6474 0.3765
H -0.3384 -1.6488 -0.2521
H 2.3427 2.1695 0.6713

19
COc1nc(CCO)cs1 conformer 2, 5.7 kJ/mol
C -0.6850 2.8143 1.5935
O -0.0238 2.9106 0.3271
C 0.0636 1.7600 -0.3354
N -0.3933 0.6185 0.0649
C -0.1300 -0.3542 -0.8896
C -0.5454 -1.7613 -0.6110
C 0.2896 -2.3703 0.5091
O 1.6552 -2.4858 0.1507
C 0.5398 0.0803 -1.9887
S 0.8560 1.7748 -1.8762
H -1.6966 2.4384 1.4619
H -0.1375 2.1448 2.2525
H -0.6945 3.8232 1.9889
H -1.5971 -1.7733 -0.3189
H -0.4304 -2.3631 -1.5120
H 0.1723 -1.7709 1.4156
H -0.0508 -3.3819 0.7192
H 1.9643 -1.6121 -0.1033
H 0.8435 -0.4920 -2.8483

**OCn1ncnc1OCc1cccc2oncc12**

- 1: H19-O1-C2-N3 -68°; O1-C2-N3-N4 86°; N6-C7-O8-C9 -12°; C7-O8-C9-C10 -168°; O8-C9-C10-C11 -138°, 0.0
- 2: H19-O1-C2-N3 73°; O1-C2-N3-N4 100°; N6-C7-O8-C9 11°; C7-O8-C9-C10 85°; O8-C9-C10-C11 79°, 6.3
- 3: H19-O1-C2-N3 81°; O1-C2-N3-N4 109°; N6-C7-O8-C9 -1°; C7-O8-C9-C10 -171°; O8-C9-C10-C11 -124°, 8.0
- 4: H19-O1-C2-N3 -74°; O1-C2-N3-N4 -98°; N6-C7-O8-C9 -2°; C7-O8-C9-C10 -176°; O8-C9-C10-C11 -124°, 8.3

**C#C[C@@H]1CC[C@H](c2ccncc2)CC1**

- 1: C5-C6-C7-C8 -59°; C2 on C3 axial; C7 on C6 equatorial, 0.0
- 2: C5-C6-C7-C8 -68°, 26.9
- 3: C5-C6-C7-C8 -65°, 29.4

**C#C[C@@H]1CC[C@@H](c2ccncc2)CC1**

- 1: C5-C6-C7-C8 -118°; C2 on C3 equatorial; C7 on C6 equatorial, 0.0
- 2: C5-C6-C7-C8 -117°, 26.4
- 3: C5-C6-C7-C8 55°, 28.5

**C[C@H]1CCc2cccc(Cl)c2C1**

- 1: differs in other angles, 0.0
- 2: differs in other angles, 4.2
- 3: differs in other angles, 12.8
- 4: differs in other angles, 13.0